Conformers, computed (isolated molecules, atoms numbered as in the SMILES, hydrogens last, ±0.4 kJ/mol)

CC(=O)N1C[C@H](C(N)=O)CC1=O

conformer: shape, ΔE (kJ/mol)
1: C1-C2-N4-C5 179°; C5-C6-C7-N8 110°; C6-C7-N8-H19 0°, 0.00
2: C1-C2-N4-C5 178°; C5-C6-C7-N8 87°; C6-C7-N8-H19 -6°, 3.05
3: C1-C2-N4-C5 175°; C5-C6-C7-N8 156°; C6-C7-N8-H19 175°, 5.33
4: C1-C2-N4-C5 -178°; C5-C6-C7-N8 -40°; C6-C7-N8-H19 179°, 6.87

Brc1cc(-c2ccco2)[nH]n1

1: C3-C4-C5-C6 0°, 0.00
2: C3-C4-C5-C6 -180°, 5.14

CCCC(=O)/C=C/CC(F)(F)F

1: C1-C2-C3-C4 -72°; C2-C3-C4-O5 -9°; C3-C4-C6-C7 4°; C6-C7-C8-C9 124°; C7-C8-C9-F10 -61°, 0.00
2: C1-C2-C3-C4 -72°; C2-C3-C4-O5 -7°; C3-C4-C6-C7 0°; C6-C7-C8-C9 -122°; C7-C8-C9-F10 -178°, 0.02
3: C1-C2-C3-C4 180°; C2-C3-C4-O5 0°; C3-C4-C6-C7 -177°; C6-C7-C8-C9 -121°; C7-C8-C9-F10 -58°, 0.75
4: C1-C2-C3-C4 -72°; C2-C3-C4-O5 -9°; C3-C4-C6-C7 -177°; C6-C7-C8-C9 -121°; C7-C8-C9-F10 61°, 0.82
5: C1-C2-C3-C4 71°; C2-C3-C4-O5 9°; C3-C4-C6-C7 -176°; C6-C7-C8-C9 -119°; C7-C8-C9-F10 -177°, 0.87

CCCC(=O)/C=C\CC(F)(F)F

1: C1-C2-C3-C4 -72°; C2-C3-C4-O5 -9°; C3-C4-C6-C7 179°; C6-C7-C8-C9 179°; C7-C8-C9-F10 -60°, 0.00
2: C1-C2-C3-C4 -71°; C2-C3-C4-O5 -9°; C3-C4-C6-C7 -177°; C6-C7-C8-C9 173°; C7-C8-C9-F10 -60°, 0.02
3: C1-C2-C3-C4 -72°; C2-C3-C4-O5 -10°; C3-C4-C6-C7 -169°; C6-C7-C8-C9 158°; C7-C8-C9-F10 59°, 0.32
4: C1-C2-C3-C4 -179°; C2-C3-C4-O5 -5°; C3-C4-C6-C7 -164°; C6-C7-C8-C9 142°; C7-C8-C9-F10 179°, 0.87

CN(c1ccnnc1)[C@H](OC(=O)[C@H]1CCCSC1)C(=O)O

1: C1-N2-C3-C4 -161°; C1-N2-C9-O10 70°; N2-C9-O10-C11 166°; C9-O10-C11-O12 -7°; O10-C11-C13-C14 160°; C11 on C13 equatorial, 0.00
2: C1-N2-C3-C4 165°; C1-N2-C9-O10 -93°; N2-C9-O10-C11 91°; C9-O10-C11-O12 6°; O10-C11-C13-C14 21°; C11 on C13 axial, 5.34
3: C1-N2-C3-C4 -160°; C1-N2-C9-O10 70°; N2-C9-O10-C11 166°; C9-O10-C11-O12 -3°; O10-C11-C13-C14 -3°; C11 on C13 equatorial, 6.08
4: C1-N2-C3-C4 -179°; C1-N2-C9-O10 -128°; N2-C9-O10-C11 159°; C9-O10-C11-O12 -7°; O10-C11-C13-C14 178°, 20.69
5: C1-N2-C3-C4 19°; C1-N2-C9-O10 76°; N2-C9-O10-C11 162°; C9-O10-C11-O12 -1°; O10-C11-C13-C14 63°, 21.85

CN(c1ccnnc1)[C@H](OC(=O)[C@@H]1CCCSC1)C(=O)O

1: C1-N2-C3-C4 19°; C1-N2-C9-O10 72°; N2-C9-O10-C11 168°; C9-O10-C11-O12 -4°; O10-C11-C13-C14 -76°; C11 on C13 equatorial, 0.00
2: C1-N2-C3-C4 177°; C1-N2-C9-O10 53°; N2-C9-O10-C11 174°; C9-O10-C11-O12 -5°; O10-C11-C13-C14 -76°; C11 on C13 equatorial, 0.23
3: C1-N2-C3-C4 0°; C1-N2-C9-O10 -123°; N2-C9-O10-C11 150°; C9-O10-C11-O12 -7°; O10-C11-C13-C14 39°; C11 on C13 equatorial, 4.86
4: C1-N2-C3-C4 -159°; C1-N2-C9-O10 71°; N2-C9-O10-C11 129°; C9-O10-C11-O12 -1°; O10-C11-C13-C14 83°; C11 on C13 equatorial, 5.07
5: C1-N2-C3-C4 164°; C1-N2-C9-O10 -97°; N2-C9-O10-C11 89°; C9-O10-C11-O12 -4°; O10-C11-C13-C14 -12°; C11 on C13 axial, 9.58